## Computed conformers (gas phase, atoms numbered as in the SMILES, hydrogens last, machine-learned potential, ±0.4 kJ/mol)

### C=CC[C@@](O)(CC#CC)OC

conformer,shape,ΔE (kJ/mol)
1,C1-C2-C3-C4 -124°; C2-C3-C4-O5 175°; C3-C4-O5-H17 169°; C3-C4-C6-C7 -167°; C3-C4-O10-C11 58°,0.0
2,C1-C2-C3-C4 118°; C2-C3-C4-O5 175°; C3-C4-O5-H17 171°; C3-C4-C6-C7 -59°; C3-C4-O10-C11 57°,0.8
3,C1-C2-C3-C4 116°; C2-C3-C4-O5 -179°; C3-C4-O5-H17 -51°; C3-C4-C6-C7 -52°; C3-C4-O10-C11 -178°,3.1
4,C1-C2-C3-C4 121°; C2-C3-C4-O5 180°; C3-C4-O5-H17 153°; C3-C4-C6-C7 -156°; C3-C4-O10-C11 177°,3.9
5,C1-C2-C3-C4 130°; C2-C3-C4-O5 -178°; C3-C4-O5-H17 -53°; C3-C4-C6-C7 75°; C3-C4-O10-C11 -178°,5.9

### C=CC[C@@](O)(CC(=C)C)OC

conformer,shape,ΔE (kJ/mol)
1,C1-C2-C3-C4 123°; C2-C3-C4-O5 176°; C3-C4-O5-H17 165°; C3-C4-C6-C7 -173°; C4-C6-C7-C8 91°,0.0
2,C1-C2-C3-C4 -106°; C2-C3-C4-O5 59°; C3-C4-O5-H17 -44°; C3-C4-C6-C7 -50°; C4-C6-C7-C8 112°,3.0
3,C1-C2-C3-C4 -127°; C2-C3-C4-O5 173°; C3-C4-O5-H17 166°; C3-C4-C6-C7 -174°; C4-C6-C7-C8 91°,3.2
4,C1-C2-C3-C4 -106°; C2-C3-C4-O5 58°; C3-C4-O5-H17 -41°; C3-C4-C6-C7 -49°; C4-C6-C7-C8 -80°,8.4
5,C1-C2-C3-C4 -124°; C2-C3-C4-O5 -59°; C3-C4-O5-H17 177°; C3-C4-C6-C7 56°; C4-C6-C7-C8 -116°,9.4

### C=CC[C@@](O)(CC(=O)OC)OC

conformer,shape,ΔE (kJ/mol)
1,C1-C2-C3-C4 -128°; C2-C3-C4-O5 171°; C3-C4-O5-H18 167°; C3-C4-C6-C7 -178°; C4-C6-C7-O8 43°; hydrogen bond O5-H···O8 1.92 Å,0.0
2,C1-C2-C3-C4 135°; C2-C3-C4-O5 44°; C3-C4-O5-H18 165°; C3-C4-C6-C7 180°; C4-C6-C7-O8 46°; hydrogen bond O5-H···O8 1.93 Å,5.4
3,C1-C2-C3-C4 120°; C2-C3-C4-O5 179°; C3-C4-O5-H18 77°; C3-C4-C6-C7 -62°; C4-C6-C7-O8 -33°; hydrogen bond O5-H···O8 1.97 Å,7.0
4,C1-C2-C3-C4 33°; C2-C3-C4-O5 -68°; C3-C4-O5-H18 169°; C3-C4-C6-C7 180°; C4-C6-C7-O8 43°; hydrogen bond O5-H···O8 1.91 Å,7.1
5,C1-C2-C3-C4 -116°; C2-C3-C4-O5 -64°; C3-C4-O5-H18 97°; C3-C4-C6-C7 -74°; C4-C6-C7-O8 -42°; hydrogen bond O5-H···O8 1.87 Å,8.6